**Isomers (computed, isolated molecules, 298.15 K)**

**C5H7NO4 (±0.5 kcal/mol)**

isomer,ΔH relative to the lowest isomer listed (kcal/mol)
O=C(O)N1C[C@H](O)CC1=O,0.0
COC(=O)[C@H]1O[C@@H]1C(N)=O,41.1
N#CCOCOCC(=O)O,46.2
C=NOC(=O)CC(=O)OC,63.8
O=C(O)C/C(=N\O)[C@H]1CO1,79.3
C#CC[C@](O)(OC)[N+](=O)[O-],133.8

**C13H16N2O (±0.3 kcal/mol)**

isomer,ΔH relative to the lowest isomer listed (kcal/mol)
C(=N\c1ccccc1)/N1CCC[C@H]2OC[C@H]21,0.0
C(=N/c1ccccc1)/N1CCC[C@H]2OC[C@H]21,6.1
C(=N\c1ccccc1)/N1CCC[C@H]2OC[C@@H]21,14.5
C(=N/c1ccccc1)/N1CCC[C@H]2OC[C@@H]21,18.5

**C8H13P (±0.19 kcal/mol)**

isomer,ΔH relative to the lowest isomer listed (kcal/mol)
C#CC[C@H]1C[C@@H]1P(C)C,0.0
C#CC[C@H]1C[C@H]1P(C)C,0.4

**C14H25NO2 (±0.3 kcal/mol)**

isomer,ΔH relative to the lowest isomer listed (kcal/mol)
C1C[C@H]2CCOC[C@H]2[C@@H](CC[C@H]2NCCO2)C1,0.0
C1C[C@H]2CCOC[C@@H]2[C@H](CC[C@@H]2NCCO2)C1,1.3
C1C[C@H]2CCOC[C@H]2[C@@H](CC[C@@H]2NCCO2)C1,1.7
C1C[C@H]2CCOC[C@H]2[C@H](CC[C@H]2NCCO2)C1,4.7

**C11H14ClNO (±0.2 kcal/mol)**

isomer,ΔH relative to the lowest isomer listed (kcal/mol)
CC(C)(C)c1ccc(Cl)c(/C=N/O)c1,0.0
CC(C)(C)c1ccc(Cl)c(/C=N\O)c1,2.5

**C5H12N2O (±0.18 kcal/mol)**

isomer,ΔH relative to the lowest isomer listed (kcal/mol)
CN(C)[C@H](O)/C=C\N,0.0
CN(C)[C@H](O)/C=C/N,2.1